# Geometry of C=CS[C@@H](C#N)C=C, C6H7NS, calculated (isolated molecules, Å, at the energy minimum)

15
C=CS[C@@H](C#N)C=C C6H7NS
H 0.330 -1.467 0.996
S -0.548 -1.202 -1.257
H -0.281 1.782 1.582
C -1.873 0.021 0.765
C 0.104 2.053 0.609
C 1.882 -1.973 -0.349
N -2.287 -0.211 1.820
H 0.096 1.716 -1.467
H 0.834 2.847 0.560
H -2.102 0.544 -1.235
C -0.304 1.443 -0.500
H 2.208 -2.047 -1.376
H 2.569 -2.274 0.428
C 0.661 -1.543 -0.033
C -1.290 0.312 -0.543

Rotational constants (GHz): 2.243, 1.306, 1.158